Conformers, calculated (isolated molecules, atoms numbered as in the SMILES, hydrogens last, ±0.1 kcal/mol)

**CN[C@@H]1CC[C@H](NCO/N=C\[C@H]2CN2)CC1**

{"conformer": "1", "shape": "C1-N2-C3-C4 -70°; C5-C6-N7-C8 77°; C6-N7-C8-O9 -64°; N7-C8-O9-N10 -69°; C8-O9-N10-C11 170°; N2 on C3 axial; N7 on C6 equatorial", "delta_e_kcal_per_mol": 0.00}
{"conformer": "2", "shape": "C1-N2-C3-C4 -175°; C5-C6-N7-C8 74°; C6-N7-C8-O9 84°; N7-C8-O9-N10 74°; C8-O9-N10-C11 -173°; N2 on C3 axial; N7 on C6 equatorial", "delta_e_kcal_per_mol": 4.92}
{"conformer": "3", "shape": "C1-N2-C3-C4 -67°; C5-C6-N7-C8 178°; C6-N7-C8-O9 -53°; N7-C8-O9-N10 -67°; C8-O9-N10-C11 175°; hydrogen bond N14-H···O9 2.12 Å", "delta_e_kcal_per_mol": 5.22}
{"conformer": "4", "shape": "C1-N2-C3-C4 -171°; C5-C6-N7-C8 -179°; C6-N7-C8-O9 -53°; N7-C8-O9-N10 -68°; C8-O9-N10-C11 175°; hydrogen bond N14-H···O9 2.12 Å", "delta_e_kcal_per_mol": 5.54}
{"conformer": "5", "shape": "C1-N2-C3-C4 -65°; C5-C6-N7-C8 -85°; C6-N7-C8-O9 76°; N7-C8-O9-N10 -114°; C8-O9-N10-C11 162°; N2 on C3 axial; N7 on C6 equatorial", "delta_e_kcal_per_mol": 6.25}

**CN[C@@H]1CC[C@@H](NCO/N=C/[C@H]2CN2)CC1**

{"conformer": "1", "shape": "C1-N2-C3-C4 -167°; C5-C6-N7-C8 -166°; C6-N7-C8-O9 56°; N7-C8-O9-N10 67°; C8-O9-N10-C11 -174°; N2 on C3 equatorial; N7 on C6 equatorial", "delta_e_kcal_per_mol": 0.00}
{"conformer": "2", "shape": "C1-N2-C3-C4 -72°; C5-C6-N7-C8 77°; C6-N7-C8-O9 -59°; N7-C8-O9-N10 -68°; C8-O9-N10-C11 173°; N2 on C3 equatorial; N7 on C6 equatorial", "delta_e_kcal_per_mol": 1.26}
{"conformer": "3", "shape": "C1-N2-C3-C4 66°; C5-C6-N7-C8 -92°; C6-N7-C8-O9 64°; N7-C8-O9-N10 -90°; C8-O9-N10-C11 173°; N2 on C3 equatorial; N7 on C6 equatorial", "delta_e_kcal_per_mol": 3.56}
{"conformer": "4", "shape": "C1-N2-C3-C4 -168°; C5-C6-N7-C8 -169°; C6-N7-C8-O9 61°; N7-C8-O9-N10 -168°; C8-O9-N10-C11 -177°; N2 on C3 equatorial; N7 on C6 equatorial", "delta_e_kcal_per_mol": 3.83}
{"conformer": "5", "shape": "C1-N2-C3-C4 58°; C5-C6-N7-C8 -148°; C6-N7-C8-O9 -65°; N7-C8-O9-N10 176°; C8-O9-N10-C11 177°; N2 on C3 equatorial; N7 on C6 equatorial", "delta_e_kcal_per_mol": 4.07}

**CN[C@@H]1CC[C@@H](NCO/N=C\[C@H]2CN2)CC1**

{"conformer": "1", "shape": "C1-N2-C3-C4 -174°; C5-C6-N7-C8 -171°; C6-N7-C8-O9 53°; N7-C8-O9-N10 68°; C8-O9-N10-C11 -174°; N2 on C3 equatorial; N7 on C6 equatorial", "delta_e_kcal_per_mol": 0.00}
{"conformer": "2", "shape": "C1-N2-C3-C4 -72°; C5-C6-N7-C8 -169°; C6-N7-C8-O9 -91°; N7-C8-O9-N10 -74°; C8-O9-N10-C11 166°; N2 on C3 equatorial; N7 on C6 equatorial", "delta_e_kcal_per_mol": 2.67}
{"conformer": "3", "shape": "C1-N2-C3-C4 -173°; C5-C6-N7-C8 44°; C6-N7-C8-O9 63°; N7-C8-O9-N10 -176°; C8-O9-N10-C11 180°; N2 on C3 equatorial; N7 on C6 equatorial", "delta_e_kcal_per_mol": 3.06}
{"conformer": "4", "shape": "C1-N2-C3-C4 -77°; C5-C6-N7-C8 -80°; C6-N7-C8-O9 -54°; N7-C8-O9-N10 -69°; C8-O9-N10-C11 171°; hydrogen bond N14-H···O9 2.08 Å", "delta_e_kcal_per_mol": 5.40}
{"conformer": "5", "shape": "C1-N2-C3-C4 -72°; C5-C6-N7-C8 -161°; C6-N7-C8-O9 -169°; N7-C8-O9-N10 -176°; C8-O9-N10-C11 178°; N2 on C3 equatorial; N7 on C6 equatorial", "delta_e_kcal_per_mol": 5.49}

**CN[C@H]1CC[C@H](S(C)(=O)=O)[C@H](Cl)C1**

{"conformer": "1", "shape": "C1-N2-C3-C4 72°; C5-C6-S7-C8 -49°; N2 on C3 equatorial; S7 on C6 equatorial; Cl12 on C11 axial", "delta_e_kcal_per_mol": 0.00}
{"conformer": "2", "shape": "C1-N2-C3-C4 -54°; C5-C6-S7-C8 -51°; N2 on C3 equatorial; S7 on C6 equatorial; Cl12 on C11 axial", "delta_e_kcal_per_mol": 1.78}
{"conformer": "3", "shape": "C1-N2-C3-C4 71°; C5-C6-S7-C8 78°; N2 on C3 equatorial; S7 on C6 equatorial; Cl12 on C11 axial", "delta_e_kcal_per_mol": 2.08}
{"conformer": "4", "shape": "C1-N2-C3-C4 70°; C5-C6-S7-C8 -165°; N2 on C3 equatorial; S7 on C6 equatorial; Cl12 on C11 axial", "delta_e_kcal_per_mol": 2.39}
{"conformer": "5", "shape": "C1-N2-C3-C4 170°; C5-C6-S7-C8 -165°; N2 on C3 equatorial; S7 on C6 equatorial; Cl12 on C11 axial", "delta_e_kcal_per_mol": 3.04}